**Reaction energies (computed, isolated molecules, 298.15 K, ±0.7 kcal/mol)**

{"reaction": "CCc1cc(Cl)c(C2CC2)nn1 + hydrogen chloride, Cl ⇌ CCc1ccc(C2CC2)nn1 + chlorine, ClCl", "reaction_enthalpy_kcal_per_mol": 28.5}
{"reaction": "CCc1cc([N+](=O)[O-])c(C2CC2)nn1 + water, O ⇌ CCc1ccc(C2CC2)nn1 + nitric acid, O[N+](=O)[O-]", "reaction_enthalpy_kcal_per_mol": 24.3}
{"reaction": "CCc1ccc(C(O)C#N)nn1 ⇌ CCc1ccc(C=O)nn1 + hydrogen cyanide, C#N", "reaction_enthalpy_kcal_per_mol": 11.9}
{"reaction": "CCc1cc([N+](=O)[O-])c(C=O)nn1 + water, O ⇌ CCc1ccc(C=O)nn1 + nitric acid, O[N+](=O)[O-]", "reaction_enthalpy_kcal_per_mol": 19.1}
{"reaction": "ethane, CC + CCc1ccc(C)nn1 ⇌ CCc1ccc(CC)nn1 + methane, C", "reaction_enthalpy_kcal_per_mol": -2.6}
{"reaction": "CCc1ccc(CCCl)nn1 + hydrogen chloride, Cl ⇌ CCc1ccc(CC)nn1 + chlorine, ClCl", "reaction_enthalpy_kcal_per_mol": 29.1}
{"reaction": "CCc1ccc(Cc2cccc(Cl)c2)nn1 + hydrogen chloride, Cl ⇌ CCc1ccc(Cc2ccccc2)nn1 + chlorine, ClCl", "reaction_enthalpy_kcal_per_mol": 29.6}
{"reaction": "ethane, CC + Cc1ccc(Cc2ccccc2)nn1 ⇌ CCc1ccc(Cc2ccccc2)nn1 + methane, C", "reaction_enthalpy_kcal_per_mol": -2.6}
{"reaction": "CCc1nnc(Cl)cc1Cl + hydrogen chloride, Cl ⇌ CCc1ccc(Cl)nn1 + chlorine, ClCl", "reaction_enthalpy_kcal_per_mol": 28.3}
{"reaction": "CC(Cl)c1ccc(Cl)nn1 + hydrogen chloride, Cl ⇌ CCc1ccc(Cl)nn1 + chlorine, ClCl", "reaction_enthalpy_kcal_per_mol": 29.5}
{"reaction": "ethane, CC + Cc1ccc(F)nn1 ⇌ CCc1ccc(F)nn1 + methane, C", "reaction_enthalpy_kcal_per_mol": -2.5}
{"reaction": "CCc1cc(Cl)c(F)nn1 + hydrogen chloride, Cl ⇌ CCc1ccc(F)nn1 + chlorine, ClCl", "reaction_enthalpy_kcal_per_mol": 26.2}
{"reaction": "CCc1nnc(N(C)C)cc1[N+](=O)[O-] + water, O ⇌ CCc1ccc(N(C)C)nn1 + nitric acid, O[N+](=O)[O-]", "reaction_enthalpy_kcal_per_mol": 25.8}
{"reaction": "CCc1cc([N+](=O)[O-])c(N(C)C)nn1 + water, O ⇌ CCc1ccc(N(C)C)nn1 + nitric acid, O[N+](=O)[O-]", "reaction_enthalpy_kcal_per_mol": 23.0}
{"reaction": "Nc1ccc(CCCl)nn1 + hydrogen chloride, Cl ⇌ CCc1ccc(N)nn1 + chlorine, ClCl", "reaction_enthalpy_kcal_per_mol": 29.3}
{"reaction": "CCc1nnc(N)cc1Cl + hydrogen chloride, Cl ⇌ CCc1ccc(N)nn1 + chlorine, ClCl", "reaction_enthalpy_kcal_per_mol": 29.2}